**Enthalpies of isomers, computed (gas phase, 298.15 K)**

C8H14O2 (±0.2 kcal/mol):

isomer: ΔH relative to the lowest isomer listed (kcal/mol)
- COC[C@@H]1CC[C@@H](C)C1=O: 0.0
- COC[C@@H]1CC[C@H](C)C1=O: 0.3

C9H9FN2O (±0.6 kcal/mol):

- C=CNC(=O)Nc1ccc(F)cc1: 0.0
- N[C@@H]1NC(=O)[C@H]1c1ccc(F)cc1: 6.0
- CC(=O)c1ncc2c(n1)[C@@H](F)CC2: 6.3
- N[C@@H]1C(=O)N[C@H]1c1ccc(F)cc1: 9.6
- NCC(=O)/N=C/c1ccc(F)cc1: 9.9
- O=C(CCF)/N=C/c1ccncc1: 15.1

C12H28N5O3PS2 (±0.3 kcal/mol):

- CN[C@@]1(N(C)[C@@H](SC)S(N)(=O)=O)C[C@H](C=O)[C@](NN)(P(C)C)C1: 0.0
- CN[C@@]1(N(C)[C@H](SC)S(N)(=O)=O)C[C@@H](C=O)[C@@](NN)(P(C)C)C1: 1.8
- CN[C@@]1(N(C)[C@@H](SC)S(N)(=O)=O)C[C@@H](C=O)[C@](NN)(P(C)C)C1: 2.3
- CN[C@@]1(N(C)[C@@H](SC)S(N)(=O)=O)C[C@@H](C=O)[C@@](NN)(P(C)C)C1: 2.6